## Electron affinities of radicals (calculated, gas phase, 298.15 K, ±0.5 kcal/mol)

radical	anion	electron affinity (kcal/mol)
Cc1cccc(C=C[CH]C(N)=O)c1	Cc1cccc(C=C[CH-]C(N)=O)c1	41.5
[CH2]S(=O)(=O)c1ncccc1N(C)C	[CH2-]S(=O)(=O)c1ncccc1N(C)C	52.3
[CH2]C(=O)Nc1cncc(S)c1	[CH2-]C(=O)Nc1cncc(S)c1	53.2
CC(=O)Nc1cncc([S])c1	CC(=O)Nc1cncc([S-])c1	63.0
Cc1cccc(C=CCC([NH])=O)c1	Cc1cccc(C=CCC([NH-])=O)c1	70.4
CC(=O)[N]c1cncc(S)c1	CC(=O)[N-]c1cncc(S)c1	71.5